Computed reaction enthalpies from bond strengths (isolated molecules, 298.15 K, bond dissociation enthalpies in kJ/mol, ±1.7 kJ/mol)

NC=CN + S -> NC=CS + N
Broken: C-N in NC=CN 424, S-H in S 380
Formed: C-S in NC=CS 377, N-H in N 449
ΔH = 804 - 826 = -22 kJ/mol